## Computed tautomers (gas phase, 298.15 K, machine-learned potential, ±2 kJ/mol)

| tautomer A | tautomer B | ΔH (A to B) (kJ/mol) | ΔG (A to B) (kJ/mol) |
| --- | --- | --- | --- |
| COC(=O)C(CCOC(C)=O)CC(C)=O | C=C(O)OCCC(C=C(C)O)C(=O)OC | 146 | 154 |
| COC(=O)C(CCOC(C)=O)CC(C)=O | C=C(O)OCCC(CC(C)=O)C(=O)OC | 111 | 119 |
| COC(=O)C(CCOC(C)=O)CC(C)=O | COC(O)=C(CCOC(C)=O)CC(C)=O | 93 | 98 |
| COC(=O)C(CCOC(C)=O)CC(C)=O | C=C(O)CC(CCOC(=C)O)C(=O)OC | 164 | 171 |
| COC(=O)C(CCS)CC(=O)O | COC(O)=C(CCS)CC(=O)O | 99 | 100 |
| COC(=O)C(CCS)CC(=O)O | COC(O)=C(C=C(O)O)CCS | 177 | 181 |
| COC(=O)C(CCS)CC(=O)O | COC(=O)C(C=C(O)O)CCS | 84 | 89 |
| COC(=O)CC(C)CCN(C)C | COC(O)=CC(C)CCN(C)C | 92 | 95 |